## Computed vibrations (gas phase, harmonic)

### N#C[C@@H]1CC[C@@H]2CCN[C@@H](/C(=N\O)B(O)O)[C@]21CO, C11H18BN3O4

Harmonic vibrations (cm^-1): 37, 51, 67, 88, 108, 123, 133, 147, 196, 204, 216, 231, 262, 271, 282, 295, 324, 336, 380, 394, 412, 431, 456, 496, 508, 532, 564, 567, 578, 598, 647, 656, 660, 736, 744, 796, 846, 862, 869, 918, 925, 945, 963, 984, 991, 1005, 1012, 1031, 1043, 1053, 1059, 1097, 1101, 1113, 1116, 1142, 1158, 1169, 1190, 1212, 1247, 1256, 1271, 1287, 1301, 1321, 1324, 1346, 1354, 1366, 1367, 1382, 1405, 1410, 1422, 1429, 1436, 1461, 1467, 1493, 1497, 1510, 1514, 1524, 1561, 1629, 2280, 2982, 2997, 3032, 3035, 3052, 3069, 3081, 3088, 3088, 3092, 3108, 3124, 3141, 3258, 3509, 3801, 3834, 3852
Zero-point energy: 193.5 kcal/mol
Entropy at 298.15 K (vibrations below 60 cm^-1 counted as 60): 561.6 J/(mol K)
Rotational constants (GHz): 0.510, 0.376, 0.298

### N#C[C@@H]1CC[C@@H]2CCN[C@H](/C(=N/O)B(O)O)[C@@]21CO, C11H18BN3O4

Harmonic vibrations (cm^-1): 24, 49, 59, 75, 111, 138, 151, 165, 176, 197, 226, 247, 263, 274, 313, 323, 334, 355, 373, 390, 405, 431, 448, 455, 486, 523, 528, 546, 617, 631, 649, 656, 711, 719, 741, 765, 776, 797, 810, 848, 898, 906, 928, 943, 978, 1002, 1013, 1026, 1055, 1067, 1079, 1086, 1096, 1123, 1138, 1149, 1159, 1187, 1195, 1217, 1230, 1236, 1258, 1274, 1288, 1306, 1332, 1341, 1344, 1358, 1370, 1379, 1382, 1394, 1400, 1405, 1419, 1450, 1461, 1482, 1493, 1498, 1507, 1512, 1525, 1657, 2282, 2926, 2952, 2997, 3040, 3050, 3058, 3066, 3079, 3089, 3092, 3094, 3102, 3131, 3546, 3770, 3779, 3833, 3842
Zero-point energy: 193.1 kcal/mol
Entropy at 298.15 K (vibrations below 60 cm^-1 counted as 60): 561.6 J/(mol K)
Rotational constants (GHz): 0.554, 0.337, 0.284

### N#C[C@@H]1CC[C@@H]2CCOC[C@@H]21, C9H13NO

Harmonic vibrations (cm^-1): 74, 112, 127, 195, 225, 310, 313, 386, 412, 483, 515, 540, 597, 626, 659, 805, 829, 855, 884, 902, 968, 976, 998, 1025, 1038, 1050, 1056, 1092, 1121, 1157, 1163, 1209, 1238, 1246, 1258, 1290, 1297, 1300, 1311, 1337, 1355, 1362, 1372, 1378, 1394, 1413, 1434, 1483, 1498, 1503, 1512, 1525, 2288, 2980, 2989, 3026, 3041, 3061, 3064, 3076, 3079, 3086, 3105, 3113, 3116, 3130
Zero-point energy: 132.0 kcal/mol
Entropy at 298.15 K (vibrations below 60 cm^-1 counted as 60): 398.1 J/(mol K)
Rotational constants (GHz): 1.978, 0.904, 0.708

### N#C[C@@H]1CC[C@H]2CCOC[C@H]21, C9H13NO

Harmonic vibrations (cm^-1): 49, 124, 142, 187, 236, 287, 320, 384, 415, 501, 514, 528, 594, 681, 687, 782, 823, 851, 889, 917, 942, 969, 1001, 1024, 1038, 1053, 1072, 1082, 1116, 1153, 1164, 1202, 1220, 1242, 1246, 1281, 1297, 1320, 1329, 1334, 1345, 1352, 1364, 1389, 1396, 1406, 1423, 1488, 1497, 1501, 1512, 1516, 2287, 2982, 2992, 3035, 3044, 3049, 3059, 3074, 3080, 3085, 3099, 3100, 3112, 3130
Zero-point energy: 132.0 kcal/mol
Entropy at 298.15 K (vibrations below 60 cm^-1 counted as 60): 398.2 J/(mol K)
Rotational constants (GHz): 1.755, 0.981, 0.722

### N#C[C@@H]1CC[C@@H]2CNC[C@@]2(F)[C@@H]1C(=O)O, C10H13FN2O2

Harmonic vibrations (cm^-1): 42, 67, 87, 100, 120, 163, 201, 223, 259, 304, 307, 319, 375, 399, 415, 460, 532, 552, 591, 619, 634, 652, 685, 741, 800, 813, 858, 875, 903, 923, 951, 965, 983, 1016, 1037, 1088, 1097, 1115, 1129, 1140, 1161, 1182, 1197, 1209, 1215, 1236, 1280, 1285, 1309, 1321, 1332, 1357, 1370, 1378, 1388, 1393, 1413, 1419, 1451, 1492, 1501, 1506, 1530, 1825, 2294, 3011, 3027, 3032, 3038, 3042, 3053, 3086, 3087, 3099, 3105, 3142, 3584, 3768
Zero-point energy: 143.9 kcal/mol
Entropy at 298.15 K (vibrations below 60 cm^-1 counted as 60): 478.1 J/(mol K)
Rotational constants (GHz): 0.886, 0.610, 0.449

### N#C[C@@H]1CC[C@@H]2CNC[C@@]2(F)[C@H]1C(=O)O, C10H13FN2O2

Harmonic vibrations (cm^-1): 36, 77, 83, 102, 122, 142, 196, 219, 257, 302, 319, 337, 352, 397, 417, 454, 541, 558, 583, 634, 660, 665, 722, 762, 779, 796, 850, 884, 909, 934, 951, 957, 997, 1014, 1028, 1086, 1095, 1120, 1124, 1146, 1155, 1162, 1193, 1209, 1234, 1260, 1270, 1295, 1306, 1325, 1344, 1356, 1370, 1377, 1390, 1401, 1418, 1425, 1462, 1495, 1499, 1502, 1527, 1811, 2292, 3030, 3045, 3049, 3051, 3062, 3070, 3092, 3093, 3098, 3120, 3122, 3574, 3757
Zero-point energy: 144.2 kcal/mol
Entropy at 298.15 K (vibrations below 60 cm^-1 counted as 60): 478.0 J/(mol K)
Rotational constants (GHz): 0.727, 0.649, 0.486